# Computed conformers of C=C(CO/C=C\S(C)(=O)=O)P(C)C (isolated molecules, atoms numbered as in the SMILES, hydrogens last, from a machine-learned potential, ±0.004 eV)

conformer: shape, ΔE (eV)
- 1: C1-C2-C3-O4 -122°; C2-C3-O4-C5 69°; C3-O4-C5-C6 -174°; C5-C6-S7-C8 -65°; C1-C2-P11-C12 -162°, 0.000
- 2: C1-C2-C3-O4 -121°; C2-C3-O4-C5 -174°; C3-O4-C5-C6 170°; C5-C6-S7-C8 65°; C1-C2-P11-C12 -160°, 0.035
- 3: C1-C2-C3-O4 -109°; C2-C3-O4-C5 68°; C3-O4-C5-C6 -174°; C5-C6-S7-C8 -63°; C1-C2-P11-C12 -109°, 0.054
- 4: C1-C2-C3-O4 -112°; C2-C3-O4-C5 67°; C3-O4-C5-C6 -176°; C5-C6-S7-C8 -63°; C1-C2-P11-C12 136°, 0.058